# Reaction enthalpies from bond strengths (calculated, isolated molecules, 298.15 K, bond dissociation enthalpies in kJ/mol, ±2 kJ/mol)

CC(=O)NCN(C)C(=O)CN + methane, C → CCNC(C)=O + CNC(=O)CN
Broken: C-N in CC(=O)NCN(C)C(=O)CN 366, C-H in methane, C 438
Formed: C-C in CCNC(C)=O 350, N-H in CNC(=O)CN 453
ΔH = 804 - 803 = 1 kJ/mol